**Acidities (computed, isolated molecules, 298.15 K, from a machine-learned potential, ±0.5 kcal/mol)**

**CC(=O)CC(C)=CS(C)(=O)=O**

{"ion_formed": "CC(=O)[CH-]C(C)=CS(C)(=O)=O", "atom": "C", "deprotonation_enthalpy_kcal_per_mol": 338.1}
{"ion_formed": "[CH2-]C(=O)CC(C)=CS(C)(=O)=O", "atom": "C", "deprotonation_enthalpy_kcal_per_mol": 355.6}
{"ion_formed": "[CH2-]S(=O)(=O)C=C(C)CC(C)=O", "atom": "C", "deprotonation_enthalpy_kcal_per_mol": 360.5}

**CC(=O)CC=C(C)C(=O)O**

{"ion_formed": "CC(=O)CC=C(C)C(=O)[O-]", "atom": "O", "deprotonation_enthalpy_kcal_per_mol": 335.6}
{"ion_formed": "CC(=O)[CH-]C=C(C)C(=O)O", "atom": "C", "deprotonation_enthalpy_kcal_per_mol": 336.2}

**CC(=O)CC=C(C)C(C)=O**

{"ion_formed": "CC(=O)[CH-]C=C(C)C(C)=O", "atom": "C", "deprotonation_enthalpy_kcal_per_mol": 335.0}
{"ion_formed": "[CH2-]C(=O)CC=C(C)C(C)=O", "atom": "C", "deprotonation_enthalpy_kcal_per_mol": 357.7}
{"ion_formed": "[CH2-]C(=O)C(C)=CCC(C)=O", "atom": "C", "deprotonation_enthalpy_kcal_per_mol": 357.8}

**CC(=O)CC=C(C)CC(C)=O**

{"ion_formed": "CC(=O)[CH-]C=C(C)CC(C)=O", "atom": "C", "deprotonation_enthalpy_kcal_per_mol": 347.9}
{"ion_formed": "CC(=O)[CH-]C(C)=CCC(C)=O", "atom": "C", "deprotonation_enthalpy_kcal_per_mol": 350.0}
{"ion_formed": "[CH2-]C(=O)CC=C(C)CC(C)=O", "atom": "C", "deprotonation_enthalpy_kcal_per_mol": 358.2}
{"ion_formed": "[CH2-]C(=O)CC(C)=CCC(C)=O", "atom": "C", "deprotonation_enthalpy_kcal_per_mol": 359.7}

**CC(=O)CC=C(C)[SiH3]**

{"ion_formed": "CC(=O)[CH-]C=C(C)[SiH3]", "atom": "C", "deprotonation_enthalpy_kcal_per_mol": 344.0}
{"ion_formed": "[CH2-]C(=O)CC=C(C)[SiH3]", "atom": "C", "deprotonation_enthalpy_kcal_per_mol": 361.9}

**CC(=O)CC=C(C)c1ccc(Cl)cc1**

{"ion_formed": "CC(=O)[CH-]C=C(C)c1ccc(Cl)cc1", "atom": "C", "deprotonation_enthalpy_kcal_per_mol": 341.5}
{"ion_formed": "[CH2-]C(=O)CC=C(C)c1ccc(Cl)cc1", "atom": "C", "deprotonation_enthalpy_kcal_per_mol": 358.2}

**CC(=O)NC(C)=CCN**

{"ion_formed": "CC(=O)[N-]C(C)=CCN", "atom": "N", "deprotonation_enthalpy_kcal_per_mol": 351.6}
{"ion_formed": "[CH2-]C(=O)NC(C)=CCN", "atom": "C", "deprotonation_enthalpy_kcal_per_mol": 371.4}

**CC(=O)NC=C(C)C(F)F**

{"ion_formed": "CC(=O)[N-]C=C(C)C(F)F", "atom": "N", "deprotonation_enthalpy_kcal_per_mol": 341.6}

**CC(=O)NC=C(C)P(C)C**

{"ion_formed": "CC(=O)[N-]C=C(C)P(C)C", "atom": "N", "deprotonation_enthalpy_kcal_per_mol": 347.9}
{"ion_formed": "[CH2-]C(=O)NC=C(C)P(C)C", "atom": "C", "deprotonation_enthalpy_kcal_per_mol": 366.6}

**CC(=O)OC(C)=CCc1ccccc1**

{"ion_formed": "[CH2-]C(=O)OC(C)=CCc1ccccc1", "atom": "C", "deprotonation_enthalpy_kcal_per_mol": 361.9}

**CC(=O)OC=C(C)c1ccc(Cl)cc1**

{"ion_formed": "[CH2-]C(=O)OC=C(C)c1ccc(Cl)cc1", "atom": "C", "deprotonation_enthalpy_kcal_per_mol": 355.5}

**CC(=O)OC=C(C)c1cccs1**

{"ion_formed": "[CH2-]C(=O)OC=C(C)c1cccs1", "atom": "C", "deprotonation_enthalpy_kcal_per_mol": 358.7}